Calculated bond dissociation enthalpy by substituent (gas phase, 298.15 K, ±0.03 eV)

substituent	molecule	product	bond dissociation enthalpy (eV)
formyl	CC(C)c1cocc1C=O	CC(C)c1[c]occ1C=O + [H]	5.207
mercapto	CC(C)c1cocc1S	CC(C)c1[c]occ1S + [H]	5.132
bromo	CC(C)c1cocc1Br	CC(C)c1[c]occ1Br + [H]	5.194
carboxy	CC(C)c1cocc1C(=O)O	CC(C)c1[c]occ1C(=O)O + [H]	5.216
ethynyl	C#Cc1cocc1C(C)C	C#Cc1co[c]c1C(C)C + [H]	5.209
methoxy	COc1cocc1C(C)C	COc1co[c]c1C(C)C + [H]	5.167
phenyl	CC(C)c1cocc1-c1ccccc1	CC(C)c1[c]occ1-c1ccccc1 + [H]	5.163
acetoxy	CC(=O)Oc1cocc1C(C)C	CC(=O)Oc1co[c]c1C(C)C + [H]	5.182
isopropyl	CC(C)c1cocc1C(C)C	CC(C)c1[c]occ1C(C)C + [H]	5.158
chloro	CC(C)c1cocc1Cl	CC(C)c1[c]occ1Cl + [H]	5.199
fluoro	CC(C)c1cocc1F	CC(C)c1[c]occ1F + [H]	5.193
hydroxymethyl	CC(C)c1cocc1CO	CC(C)c1[c]occ1CO + [H]	5.175

substituent	molecule	product	bond dissociation enthalpy (eV)
ethynyl	C#Cc1ccc2c(Cc3ccccc3)c[nH]c2c1	C#Cc1[c]c2[nH]cc(Cc3ccccc3)c2cc1 + [H]	4.973
amino	Nc1ccc2c(Cc3ccccc3)c[nH]c2c1	Nc1[c]c2[nH]cc(Cc3ccccc3)c2cc1 + [H]	4.951
methoxy	COc1ccc2c(Cc3ccccc3)c[nH]c2c1	COc1[c]c2[nH]cc(Cc3ccccc3)c2cc1 + [H]	4.929
methylthio	CSc1ccc2c(Cc3ccccc3)c[nH]c2c1	CSc1[c]c2[nH]cc(Cc3ccccc3)c2cc1 + [H]	4.902
chloro	Clc1ccc2c(Cc3ccccc3)c[nH]c2c1	Clc1[c]c2[nH]cc(Cc3ccccc3)c2cc1 + [H]	4.994
vinyl	C=Cc1ccc2c(Cc3ccccc3)c[nH]c2c1	C=Cc1[c]c2[nH]cc(Cc3ccccc3)c2cc1 + [H]	4.915
methyl	Cc1ccc2c(Cc3ccccc3)c[nH]c2c1	Cc1[c]c2[nH]cc(Cc3ccccc3)c2cc1 + [H]	4.916
aminomethyl	NCc1ccc2c(Cc3ccccc3)c[nH]c2c1	NCc1[c]c2[nH]cc(Cc3ccccc3)c2cc1 + [H]	4.911
H	c1ccc(Cc2c[nH]c3ccccc23)cc1	[c]1cccc2c(Cc3ccccc3)c[nH]c12 + [H]	4.914
formyl	O=Cc1ccc2c(Cc3ccccc3)c[nH]c2c1	O=Cc1[c]c2[nH]cc(Cc3ccccc3)c2cc1 + [H]	4.956
ethyl	CCc1ccc2c(Cc3ccccc3)c[nH]c2c1	CCc1[c]c2[nH]cc(Cc3ccccc3)c2cc1 + [H]	4.913
bromo	Brc1ccc2c(Cc3ccccc3)c[nH]c2c1	Brc1[c]c2[nH]cc(Cc3ccccc3)c2cc1 + [H]	4.971